Geometry and vibrations, computed (isolated molecules, Å, at the energy minimum):

O=C(N[C@H]1CCNc2nnccc21)c1cnc[nH]1, C11H12N6O

30
O=C(N[C@H]1CCNc2nnccc21)c1cnc[nH]1
H -2.446 1.959 -2.576
H 4.108 -1.503 1.125
H 0.066 3.117 -0.375
N 0.445 -0.199 0.200
C 3.640 -3.482 0.475
C 1.728 -0.464 0.547
H -1.791 0.224 2.433
H -0.159 -0.956 -0.064
C -0.124 1.129 0.408
C 1.644 -3.018 -0.113
C 0.312 2.100 -0.687
O 2.486 0.393 0.987
N -4.385 0.776 0.363
C -1.625 1.008 0.447
C 2.182 -1.848 0.367
C -0.407 1.791 -1.988
H 4.564 -3.993 0.676
N -1.835 1.930 -1.777
C -2.314 0.524 1.534
C -2.409 1.379 -0.665
H 0.243 1.488 1.371
N -3.741 1.250 -0.695
N 2.560 -4.033 -0.041
C -3.703 0.428 1.449
H -0.106 2.488 -2.766
H -4.298 0.056 2.270
H 0.656 -3.190 -0.508
H -0.142 0.781 -2.322
H 1.391 2.032 -0.811
N 3.462 -2.169 0.737

Frequencies (harmonic, cm-1): 31, 35, 46, 71, 95, 129, 181, 186, 219, 260, 295, 328, 372, 385, 406, 455, 499, 520, 543, 563, 602, 605, 641, 650, 689, 696, 752, 778, 798, 850, 854, 866, 867, 888, 901, 938, 956, 974, 1006, 1026, 1061, 1081, 1103, 1122, 1129, 1151, 1162, 1172, 1200, 1227, 1235, 1267, 1272, 1300, 1320, 1341, 1363, 1369, 1378, 1400, 1413, 1459, 1480, 1486, 1491, 1514, 1534, 1546, 1602, 1608, 1642, 1714, 2990, 3056, 3070, 3108, 3126, 3180, 3208, 3245, 3268, 3617, 3642, 3646
Zero-point energy: 149.0 kcal/mol
Entropy at 298.15 K (vibrations below 60 cm^-1 counted as 60): 511.3 J/(mol K)
Rotational constants (GHz): 0.879, 0.222, 0.203

CO[C@](O)(CCCO)OC(C)=O, C7H14O5

26
CO[C@](O)(CCCO)OC(C)=O
H 0.334 0.530 3.626
C 0.608 1.433 0.265
O 0.552 -1.036 2.396
H 2.483 -2.440 -0.517
H -2.759 -1.652 -1.542
H 0.068 2.218 -0.262
C -0.033 1.232 1.638
H -3.726 -0.161 -1.691
H -0.121 2.225 2.085
H 0.924 -1.213 1.526
O -1.584 1.207 -1.906
H 0.886 -2.324 -1.290
H -1.048 0.844 1.534
C 1.809 -1.794 -1.069
H 2.278 -1.460 -1.989
O -0.630 -0.446 -0.708
C -1.663 0.154 -1.312
H 1.782 0.618 2.626
C 0.720 0.349 2.624
C 0.661 0.244 -0.683
O 1.027 0.600 -1.962
H 1.641 1.767 0.371
H 0.318 1.167 -2.297
H -3.162 -0.734 -0.100
O 1.555 -0.682 -0.204
C -2.918 -0.647 -1.157

Frequencies (harmonic, cm-1): 33, 53, 70, 86, 98, 122, 159, 176, 224, 234, 271, 331, 353, 386, 416, 461, 493, 541, 570, 578, 603, 644, 684, 782, 834, 853, 931, 933, 960, 1032, 1037, 1075, 1086, 1111, 1126, 1172, 1187, 1207, 1221, 1248, 1270, 1299, 1313, 1393, 1404, 1412, 1418, 1431, 1460, 1475, 1478, 1478, 1486, 1494, 1502, 1513, 1523, 1768, 2998, 3036, 3062, 3063, 3066, 3085, 3094, 3116, 3142, 3150, 3172, 3184, 3709, 3774
Zero-point energy: 137.5 kcal/mol
Entropy at 298.15 K (vibrations below 60 cm^-1 counted as 60): 486.3 J/(mol K)
Rotational constants (GHz): 1.126, 0.747, 0.634